Bond dissociation enthalpies, computed (isolated molecules, 298.15 K, from a machine-learned potential, ±0.018 eV)

C[Si](C)(C)C=CP:

bond,radicals formed,bond dissociation enthalpy (eV)
C-Si,methyl radical ([CH3]) + C[Si](C)C=CP,3.947
C-Si,C[Si](C)C + [CH]=CP,4.347
C-P,[CH]=C[Si](C)(C)C + [PH2],3.396
C-H,[CH2][Si](C)(C)C=CP + hydrogen atom ([H]),4.404
C-H,C[Si](C)(C)[C]=CP + hydrogen atom ([H]),4.355
C-H,C[Si](C)(C)C=[C]P + hydrogen atom ([H]),4.354
P-H,C[Si](C)(C)C=C[PH] + hydrogen atom ([H]),3.292

FCC=CP:

bond,radicals formed,bond dissociation enthalpy (eV)
C-F,fluorine atom ([F]) + [CH2]C=CP,4.144
C-C,[CH2]F + [CH]=CP,4.342
C-P,[CH]=CCF + [PH2],3.550
C-H,F[CH]C=CP + hydrogen atom ([H]),3.589
C-H,FC[C]=CP + hydrogen atom ([H]),4.701
C-H,FCC=[C]P + hydrogen atom ([H]),4.487
P-H,FCC=C[PH] + hydrogen atom ([H]),3.284

Fc1ccc(C=CP)cc1:

bond,radicals formed,bond dissociation enthalpy (eV)
C-F,fluorine atom ([F]) + PC=Cc1cc[c]cc1,5.464
C-C,Fc1cc[c]cc1 + [CH]=CP,5.009
C-P,[CH]=Cc1ccc(F)cc1 + [PH2],3.543
C-H,Fc1[c]cc(C=CP)cc1 + hydrogen atom ([H]),4.997
C-H,Fc1c[c]c(C=CP)cc1 + hydrogen atom ([H]),4.911
C-H,Fc1ccc([C]=CP)cc1 + hydrogen atom ([H]),4.437
C-H,Fc1ccc(C=[C]P)cc1 + hydrogen atom ([H]),4.494
P-H,Fc1ccc(C=C[PH])cc1 + hydrogen atom ([H]),3.203

N#CCC=CP:

bond,radicals formed,bond dissociation enthalpy (eV)
C-C,[C]#N + [CH2]C=CP,4.518
C-C,[CH2]C#N + [CH]=CP,3.993
C-P,[CH]=CCC#N + [PH2],3.584
C-H,N#C[CH]C=CP + hydrogen atom ([H]),3.471
C-H,N#CC[C]=CP + hydrogen atom ([H]),4.731
C-H,N#CCC=[C]P + hydrogen atom ([H]),4.517
P-H,N#CCC=C[PH] + hydrogen atom ([H]),3.304

NC(=O)C=CP:

bond,radicals formed,bond dissociation enthalpy (eV)
C-N,amino radical ([NH2]) + O=[C]C=CP,4.286
C-C,N[C]=O + [CH]=CP,4.261
C-P,[CH]=CC(N)=O + [PH2],3.577
N-H,[NH]C(=O)C=CP + hydrogen atom ([H]),4.841
C-H,NC(=O)[C]=CP + hydrogen atom ([H]),4.698
C-H,NC(=O)C=[C]P + hydrogen atom ([H]),4.533
P-H,NC(=O)C=C[PH] + hydrogen atom ([H]),3.319

O=C(O)CC=CP:

bond,radicals formed,bond dissociation enthalpy (eV)
C-O,O=[C]CC=CP + hydroxyl radical ([OH]),4.734
C-C,O=[C]O + [CH2]C=CP,3.324
C-C,[CH2]C(=O)O + [CH]=CP,4.135
C-P,[CH]=CCC(=O)O + [PH2],3.567
O-H,[O]C(=O)CC=CP + hydrogen atom ([H]),4.771
C-H,O=C(O)[CH]C=CP + hydrogen atom ([H]),3.505
C-H,O=C(O)C[C]=CP + hydrogen atom ([H]),4.694
C-H,O=C(O)CC=[C]P + hydrogen atom ([H]),4.481
P-H,O=C(O)CC=C[PH] + hydrogen atom ([H]),3.319

O=CC=CP:

bond,radicals formed,bond dissociation enthalpy (eV)
C-C,formyl radical ([CH]=O) + [CH]=CP,4.143
C-P,[CH]=CC=O + [PH2],3.592
C-H,O=[C]C=CP + hydrogen atom ([H]),3.926
C-H,O=C[C]=CP + hydrogen atom ([H]),4.686
C-H,O=CC=[C]P + hydrogen atom ([H]),4.502
P-H,O=CC=C[PH] + hydrogen atom ([H]),3.300

O=[N+]([O-])C=CP:

bond,radicals formed,bond dissociation enthalpy (eV)
C-P,[CH]=C[N+](=O)[O-] + [PH2],3.691
C-H,O=[N+]([O-])[C]=CP + hydrogen atom ([H]),4.992
C-H,O=[N+]([O-])C=[C]P + hydrogen atom ([H]),4.586
P-H,O=[N+]([O-])C=C[PH] + hydrogen atom ([H]),3.348
C-N,O=[N+][O-] + [CH]=CP,3.044